Proton affinities (calculated, gas phase, 298.15 K, from a machine-learned potential, ±0.5 kcal/mol)

**FC(F)c1cnns1**

ion formed: atom; proton affinity (kcal/mol)
FC(F)c1c[nH+]ns1: N; 200.4
FC(F)c1cn[nH+]s1: N; 195.5

**FC(F)c1cnoc1**

FC(F)c1c[nH+]oc1: N; 195.6

**FC(F)c1cocn1**

FC(F)c1coc[nH+]1: N; 203.0

**FC(F)c1ncc[nH]1**

FC(F)c1[nH]cc[nH+]1: N; 217.3